Tautomeric equilibria (calculated, gas phase, 298.15 K, ±0.011 to 0.03 eV)

tautomer A: tautomer B, ΔH (A to B) (eV), ΔG (A to B) (eV), B at equilibrium (%)
- C=CC=C1N=CC=C(c2ccncc2)N1: C=CCc1nccc(-c2ccncc2)n1, -0.777, -0.765, >99
- C=CC=C1N=C(c2ccncc2)C=CN1: C=CCc1nccc(-c2ccncc2)n1, -0.711, -0.703, >99
- C=C(O)C(CCC(C)(C)C)CC1CC1: CC(=O)C(CCC(C)(C)C)CC1CC1, -0.565, -0.583, >99
- CC(O)=C(CCC(C)(C)C)CC1CC1: CC(=O)C(CCC(C)(C)C)CC1CC1, -0.526, -0.530, >99
- SC(S)=CCl: S=C(S)CCl, -0.174, -0.166, >99
- C=C(O)c1ccc2cccc(S(C)(=O)=O)c2c1: CC(=O)c1ccc2cccc(S(C)(=O)=O)c2c1, -0.533, -0.548, >99
- C=C(O)OC=C(O)c1cccc(OC)c1: COc1cccc(C(=O)COC(C)=O)c1, -1.527, -1.534, >99
- COc1cccc(C(O)=COC(C)=O)c1: COc1cccc(C(=O)COC(C)=O)c1, -0.422, -0.401, >99
- C=C(O)OCC(=O)c1cccc(OC)c1: COc1cccc(C(=O)COC(C)=O)c1, -1.183, -1.210, >99
- C=CC1=NC(OC(=C)O)=CC(=C)N1: C=Cc1nc(C)cc(OC(C)=O)n1, -1.842, -1.904, >99
- C=CC1=NC(=C)C=C(OC(=C)O)N1: C=Cc1nc(C)cc(OC(C)=O)n1, -2.094, -2.137, >99
- C=Cc1nc(C)cc(OC(=C)O)n1: C=Cc1nc(C)cc(OC(C)=O)n1, -0.862, -0.908, >99
- C=CC1=NC(OC(C)=O)=CC(=C)N1: C=Cc1nc(C)cc(OC(C)=O)n1, -0.905, -0.917, >99
- C=CC(OC(=O)C=CO)S(C)(=O)=O: C=CC(OC(=O)CC=O)S(C)(=O)=O, 0.129, 0.091, 3
- N#CC1C(=O)Sc2cc(N)cc(NNC(F)F)c21: N#Cc1c(O)sc2cc(N)cc(NNC(F)F)c12, 0.068, 0.057, 10